Conformers of CC(=O)/C=C(/O)S(C)(=O)=O (calculated, isolated molecules, atoms numbered as in the SMILES, hydrogens last, ±0.1 kcal/mol):

| conformer | shape | relative energy (kcal/mol) |
| --- | --- | --- |
| 1 | C1-C2-C4-C5 -160°; C4-C5-O6-H15 -174°; C4-C5-S7-C8 -73°; hydrogen bond O6-H···O10 1.86 Å | 0.00 |
| 2 | C1-C2-C4-C5 43°; C4-C5-O6-H15 -160°; C4-C5-S7-C8 -90°; hydrogen bond O6-H···O10 1.99 Å | 5.12 |